Conformers (calculated, gas phase, atoms numbered as in the SMILES, hydrogens last, machine-learned potential, ±0.1 kcal/mol):

**Nc1ccc(/C=C/C(=O)Cc2cccs2)cc1**

conformer	shape	relative energy (kcal/mol)
1	H18-N1-C2-C3 158°; C4-C5-C6-C7 3°; C6-C7-C8-O9 2°; C7-C8-C10-C11 -53°; C8-C10-C11-C12 112°	0.00
2	H18-N1-C2-C3 -157°; C4-C5-C6-C7 -177°; C6-C7-C8-O9 3°; C7-C8-C10-C11 -57°; C8-C10-C11-C12 -62°	0.02
3	H18-N1-C2-C3 25°; C4-C5-C6-C7 1°; C6-C7-C8-O9 3°; C7-C8-C10-C11 -59°; C8-C10-C11-C12 -64°	0.02
4	H18-N1-C2-C3 -158°; C4-C5-C6-C7 5°; C6-C7-C8-O9 -177°; C7-C8-C10-C11 -78°; C8-C10-C11-C12 -48°	0.03
5	H18-N1-C2-C3 25°; C4-C5-C6-C7 177°; C6-C7-C8-O9 -2°; C7-C8-C10-C11 -56°; C8-C10-C11-C12 116°	0.06

**Nc1ccc(CC(=O)/C=C\C2CC2)cc1**

conformer	shape	relative energy (kcal/mol)
1	H16-N1-C2-C3 -156°; C4-C5-C6-C7 -115°; C5-C6-C7-O8 -113°; C6-C7-C9-C10 175°; C9-C10-C11-C12 -146°	0.00
2	H16-N1-C2-C3 156°; C4-C5-C6-C7 -116°; C5-C6-C7-O8 -112°; C6-C7-C9-C10 179°; C9-C10-C11-C12 -147°	0.01
3	H16-N1-C2-C3 27°; C4-C5-C6-C7 -63°; C5-C6-C7-O8 111°; C6-C7-C9-C10 -177°; C9-C10-C11-C12 145°	0.01
4	H16-N1-C2-C3 -156°; C4-C5-C6-C7 -111°; C5-C6-C7-O8 -112°; C6-C7-C9-C10 177°; C9-C10-C11-C12 -147°	0.02
5	H16-N1-C2-C3 156°; C4-C5-C6-C7 -123°; C5-C6-C7-O8 -110°; C6-C7-C9-C10 -179°; C9-C10-C11-C12 -148°	0.06

**Nc1ccc(CC(=O)/C=C/CF)cc1**

conformer	shape	relative energy (kcal/mol)
1	H15-N1-C2-C3 27°; C4-C5-C6-C7 -115°; C5-C6-C7-O8 -112°; C6-C7-C9-C10 178°; C9-C10-C11-F12 1°	0.00
2	H15-N1-C2-C3 -27°; C4-C5-C6-C7 -115°; C5-C6-C7-O8 -112°; C6-C7-C9-C10 179°; C9-C10-C11-F12 1°	0.04
3	H15-N1-C2-C3 26°; C4-C5-C6-C7 46°; C5-C6-C7-O8 -104°; C6-C7-C9-C10 -4°; C9-C10-C11-F12 -2°	0.70

**Nc1ccc(CC(=O)/C=C\[N+](=O)[O-])cc1**

conformer	shape	relative energy (kcal/mol)
1	H16-N1-C2-C3 -27°; C4-C5-C6-C7 -106°; C5-C6-C7-O8 -111°; C6-C7-C9-C10 89°; C9-C10-N11-O12 -3°	0.00
2	H16-N1-C2-C3 -25°; C4-C5-C6-C7 -100°; C5-C6-C7-O8 -163°; C6-C7-C9-C10 79°; C9-C10-N11-O12 -175°	0.05
3	H16-N1-C2-C3 -27°; C4-C5-C6-C7 -77°; C5-C6-C7-O8 163°; C6-C7-C9-C10 -77°; C9-C10-N11-O12 -7°	0.06

**O=C(/C=C\B(O)O)CC(F)(F)F**

conformer	shape	relative energy (kcal/mol)
1	O1-C2-C3-C4 -106°; C3-C4-B5-O6 175°; C4-B5-O6-H15 0°; C4-B5-O7-H16 178°; O1-C2-C8-C9 -103°	0.00
2	O1-C2-C3-C4 -103°; C3-C4-B5-O6 171°; C4-B5-O6-H15 -1°; C4-B5-O7-H16 177°; O1-C2-C8-C9 3°	0.48
3	O1-C2-C3-C4 -106°; C3-C4-B5-O6 -6°; C4-B5-O6-H15 177°; C4-B5-O7-H16 -179°; O1-C2-C8-C9 -99°	2.42

**O=C(/C=C\B(O)O)CC1CC1**

conformer	shape	relative energy (kcal/mol)
1	O1-C2-C3-C4 -4°; C3-C4-B5-O6 -177°; C4-B5-O6-H14 -180°; C4-B5-O7-H15 -1°; O1-C2-C8-C9 109°; hydrogen bond O7-H···O1 1.71 Å	0.00
2	O1-C2-C3-C4 0°; C3-C4-B5-O6 -179°; C4-B5-O6-H14 180°; C4-B5-O7-H15 0°; O1-C2-C8-C9 109°; hydrogen bond O7-H···O1 1.71 Å	0.23
3	O1-C2-C3-C4 -1°; C3-C4-B5-O6 96°; C4-B5-O6-H14 180°; C4-B5-O7-H15 -180°; O1-C2-C8-C9 108°	7.41
4	O1-C2-C3-C4 111°; C3-C4-B5-O6 -1°; C4-B5-O6-H14 -178°; C4-B5-O7-H15 179°; O1-C2-C8-C9 96°	10.70